**Enthalpies of isomers (calculated, isolated molecules, 298.15 K)**

C4H6FNO (±0.17 kcal/mol):

isomer	ΔH relative to the lowest isomer listed (kcal/mol)
C=CC/C(F)=N\O	1.1
C=CC/C(F)=N/O	0.0

C7H7ClN2O (±0.2 kcal/mol):

isomer	ΔH relative to the lowest isomer listed (kcal/mol)
Nc1cccc(/C(Cl)=N\O)c1	4.3
Nc1cccc(/C(Cl)=N/O)c1	0.0

C17H28N2O5 (±1 kcal/mol):

isomer	ΔH relative to the lowest isomer listed (kcal/mol)
O=C(N[C@@]1(CCO)CCCC[C@@H]([N+](=O)[O-])C1)[C@H]1CC[C@@H]2CC[C@@H]2O1	20.0
CO[C@@H]1CCN[C@H]1C(C)(C)COC(=O)[C@@H]1O[C@@]2(/C=N/O)CCC[C@@H]12	13.3
C=C(N)[C@@]12C[C@@H]([C@@H](CC=O)N(C)CC=O)[C@H](O)CC[C@@H]1COCO2	0.0

C16H20N4O4 (±0.3 kcal/mol):

isomer	ΔH relative to the lowest isomer listed (kcal/mol)
O=C(O)/C=C/NC[C@@H]1C[C@H](/C=N\O)CCN1C(=O)c1ccccn1	2.4
O=C(O)/C=C\NC[C@@H]1C[C@@H](/C=N\O)CCN1C(=O)c1ccccn1	0.4
O=C(O)/C=C/NC[C@@H]1C[C@@H](/C=N\O)CCN1C(=O)c1ccccn1	0.0
O=C(O)/C=C/NC[C@@H]1C[C@H](/C=N/O)CCN1C(=O)c1ccccn1	4.6

C13H14N2S (±0.3 kcal/mol):

isomer	ΔH relative to the lowest isomer listed (kcal/mol)
C(#C[C@@H]1CN[C@H]2SCC[C@H]12)c1ccncc1	10.7
C(#C[C@@H]1CN[C@H]2SCC[C@@H]12)c1ccncc1	0.0
C(#C[C@@H]1CN[C@@H]2SCC[C@H]12)c1ccncc1	0.4
C(#C[C@@H]1CN[C@@H]2SCC[C@@H]12)c1ccncc1	10.8

C11H18O3 (±0.6 kcal/mol):

isomer	ΔH relative to the lowest isomer listed (kcal/mol)
COC(=O)[C@@H]1CC[C@@H]2C[C@H](OC)C[C@@H]21	14.8
CC(=O)[C@@]12CCOCC[C@@H]1CCOC2	29.6
C1C[C@@H]2[C@@H](CO1)C[C@H]1COCCO[C@H]12	36.8
COC(=O)[C@@]12CCC[C@@H]1C[C@@H](OC)C2	12.7
O=C(O)[C@@H]1CCCC[C@H]2CCCO[C@H]21	0.0
COC(=O)[C@@H]1CCC[C@@H]2CCOC[C@H]21	5.7

C11H11FO2 (±0.2 kcal/mol):

isomer	ΔH relative to the lowest isomer listed (kcal/mol)
O=C(/C=C/[C@@H](O)c1ccccc1)CF	0.0
O=C(/C=C\[C@@H](O)c1ccccc1)CF	0.8

C7H6FNO2 (±0.5 kcal/mol):

isomer	ΔH relative to the lowest isomer listed (kcal/mol)
N#C[C@@](O)(CF)c1ccco1	52.8
O=C(O)N(F)c1ccccc1	56.4
O=NOc1cccc(CF)c1	84.5
O=NOCc1ccc(F)cc1	83.5
O=[N+]([O-])Cc1cccc(F)c1	82.1
C#C[C@@H]1C(=O)NC(=O)[C@H]1CF	42.6
O=C(O)c1cccnc1CF	14.6
O=[N+]([O-])[C@@H](F)c1ccccc1	84.4
O=[N+]([O-])Cc1ccc(F)cc1	81.8
CC(=O)Oc1cccnc1F	18.2
O=C(O)Nc1ccc(F)cc1	0.0
N#C[C@@](O)(F)Cc1ccco1	43.1